Geometry (calculated, gas phase, Å, at the energy minimum)

15
C4H4BrF3O3
H 1.9868 2.0453 0.9999
H 0.9858 2.7568 2.3288
C 1.0216 2.4347 1.2982
O 1.0693 0.6753 -0.6906
F -0.5254 -3.3249 -1.4070
C -0.5496 -2.4161 -0.4294
F -1.4144 -2.8300 0.4953
C -0.9406 -1.0727 -1.0033
O -0.9374 -0.1004 0.0290
F 0.6568 -2.3771 0.1343
H -0.2435 -0.8088 -1.7934
H -1.9554 -1.1402 -1.3822
C 0.1493 0.6801 0.0729
O 0.0072 1.4772 1.1416
Br 0.6895 4.0009 0.2061

Structure: O=C(OCBr)OCC(F)(F)F

34
C10H22N2
C -0.8565 1.1695 0.0967
H -0.0756 -0.3385 -3.9983
H -0.9004 -0.1296 1.8052
C -0.2098 0.6143 1.3609
H 0.0855 0.3449 4.0002
H -1.9444 1.6946 3.0865
C 1.1669 -2.3784 -2.7091
H -1.7849 -0.6537 -0.6000
N 0.0527 1.6783 2.3353
H 0.2031 -1.9627 0.2947
H 1.5338 -0.5806 1.8339
C 1.0767 -0.1037 0.9685
C -1.0804 0.0992 -0.9663
H 1.9440 -1.6954 -3.0894
H 0.7613 1.9620 4.2710
C 0.6741 1.1574 3.5436
C -0.6681 -1.1512 -3.5472
H -1.8186 1.6260 0.3228
H -0.9355 3.0953 3.4942
H 1.8143 -1.6308 -0.3200
H -1.6684 -0.7797 -3.3475
H -0.2086 1.9597 -0.2943
H -0.7527 -1.9533 -4.2776
C -1.1670 2.3787 2.7085
H 1.6742 0.7869 3.3401
C 0.8524 -1.1732 -0.0955
H 0.9355 -3.0974 -3.4924
H 0.8976 0.1302 -1.8007
H -1.5730 2.9316 1.8670
H 1.5732 -2.9286 -1.8660
N -0.0528 -1.6771 -2.3379
H 1.7839 0.6474 0.6041
H -1.5399 0.5739 -1.8315
C 0.2073 -0.6160 -1.3596

Structure: CN(C)[C@H]1CC[C@H](N(C)C)CC1

21
C7H13N
H 1.2488 0.2887 1.1478
H 0.4784 0.5345 -1.7926
H -1.0495 -1.0941 -1.5495
H -1.6164 -1.8568 2.0513
H 1.7351 -0.5339 -1.1974
H 1.6814 2.5082 -0.8474
N -3.0060 1.1214 -0.4918
H 2.6938 1.6331 -1.9926
H -2.1030 -1.8900 -0.3910
H 2.9584 1.4484 -0.2594
C 0.4998 0.3018 0.3512
H -1.6222 -0.0917 2.0811
C -1.4824 -1.0087 -0.5537
H 0.2347 -1.8199 0.3799
C -0.3855 -0.9300 0.5196
C 2.1940 1.5635 -1.0280
H -0.2183 -0.9784 2.6740
C 1.2096 0.4032 -0.9923
H -0.1049 1.1996 0.5118
C -2.3483 0.1712 -0.5341
C -0.9976 -0.9701 1.9131

Structure: CCC[C@@H](C)CC#N

8
C2H4O2
C 0.5180 -0.5886 0.0667
H 1.4515 -0.9770 0.4477
H -0.9910 0.6809 0.7646
O -1.3100 -1.0200 -1.1400
O -0.1230 -1.4362 -0.6272
H -0.2024 1.2250 -0.6827
H 0.6692 1.3560 0.8841
C -0.0123 0.7599 0.2867

Structure: C/C=[O+]\[O-]